Heats of reaction (computed, gas phase, 298.15 K, from a machine-learned potential, ±2 kJ/mol):

| reaction | reaction enthalpy (kJ/mol) |
| --- | --- |
| ON=CCC(F)F + hydrogen, [H][H] → ONCCC(F)F | -64.3 |
| ON=CCC1CC1 + methane, C → C=NO + ethylcyclopropane, CCC1CC1 | 28.9 |
| ON=CCC1CCC1 + chlorine, ClCl → ON=CCC1CC(Cl)C1 + hydrogen chloride, Cl | -134.4 |